**Bond strengths (computed, isolated molecules, 298.15 K, ±0.5 kcal/mol)**

NCC1C=CC=C1:

{"bond": "C-N", "radicals_formed": "[NH2] (amino radical) + [CH2]C1C=CC=C1", "bond_dissociation_enthalpy_kcal_per_mol": 86.6}
{"bond": "C-C", "radicals_formed": "[CH2]N + [CH]1C=CC=C1", "bond_dissociation_enthalpy_kcal_per_mol": 64.2}
{"bond": "N-H", "radicals_formed": "[NH]CC1C=CC=C1 + [H] (hydrogen atom)", "bond_dissociation_enthalpy_kcal_per_mol": 100.0}
{"bond": "C-H", "radicals_formed": "N[CH]C1C=CC=C1 + [H] (hydrogen atom)", "bond_dissociation_enthalpy_kcal_per_mol": 92.9}
{"bond": "C-H", "radicals_formed": "NC[C]1C=CC=C1 + [H] (hydrogen atom)", "bond_dissociation_enthalpy_kcal_per_mol": 80.3}
{"bond": "C-H", "radicals_formed": "NCC1[C]=CC=C1 + [H] (hydrogen atom)", "bond_dissociation_enthalpy_kcal_per_mol": 115.8}
{"bond": "C-H", "radicals_formed": "NCC1C=[C]C=C1 + [H] (hydrogen atom)", "bond_dissociation_enthalpy_kcal_per_mol": 115.3}

COC(=O)N1CCN(N(C)C)CC1:

{"bond": "C-O", "radicals_formed": "[CH3] (methyl radical) + CN(C)N1CCN(C([O])=O)CC1", "bond_dissociation_enthalpy_kcal_per_mol": 85.1}
{"bond": "C-O", "radicals_formed": "C[O] (methoxy radical) + CN(C)N1CCN([C]=O)CC1", "bond_dissociation_enthalpy_kcal_per_mol": 97.8}
{"bond": "C-N", "radicals_formed": "CO[C]=O + CN(C)N1CC[N]CC1", "bond_dissociation_enthalpy_kcal_per_mol": 97.9}
{"bond": "N-N", "radicals_formed": "COC(=O)N1CC[N]CC1 + C[N]C", "bond_dissociation_enthalpy_kcal_per_mol": 57.9}
{"bond": "C-N", "radicals_formed": "C[N]N1CCN(C(=O)OC)CC1 + [CH3] (methyl radical)", "bond_dissociation_enthalpy_kcal_per_mol": 64.4}
{"bond": "C-H", "radicals_formed": "[CH2]OC(=O)N1CCN(N(C)C)CC1 + [H] (hydrogen atom)", "bond_dissociation_enthalpy_kcal_per_mol": 99.1}
{"bond": "C-H", "radicals_formed": "COC(=O)N1[CH]CN(N(C)C)CC1 + [H] (hydrogen atom)", "bond_dissociation_enthalpy_kcal_per_mol": 97.5}
{"bond": "C-H", "radicals_formed": "COC(=O)N1C[CH]N(N(C)C)CC1 + [H] (hydrogen atom)", "bond_dissociation_enthalpy_kcal_per_mol": 93.3}
{"bond": "C-H", "radicals_formed": "[CH2]N(C)N1CCN(C(=O)OC)CC1 + [H] (hydrogen atom)", "bond_dissociation_enthalpy_kcal_per_mol": 92.8}